Distorted molecules: computed positions (Å) and forces (kJ/mol/Å, ±0.9); atoms in the order of the SMILES, hydrogens last

[SiH3]CC[C@@H](Br)CCl

Energy above the relaxed shape: 61.1 kJ/mol

{"atoms": ["Si", "C", "C", "C", "Br", "C", "Cl", "H", "H", "H", "H", "H", "H", "H", "H", "H", "H"],
 "positions": [[-1.22, -0.528, 2.317], [-0.493, 0.35, 0.769], [-0.119, -0.701, -0.26], [0.397, -0.067, -1.659], [-1.107, 0.939, -2.493], [1.437, 0.915, -1.476], [2.879, -0.045, -0.719], [-0.284, -1.555, 2.862], [-2.564, -1.114, 1.951], [-1.42, 0.44, 3.358], [0.475, 0.799, 1.059], [-1.218, 1.126, 0.44], [-1.06, -1.258, -0.544], [0.575, -1.44, 0.043], [0.625, -0.836, -2.367], [1.81, 1.247, -2.448], [1.266, 1.653, -0.804]],
 "forces": [[1.4, -13.6, -94.0], [65.0, -46.8, 108.1], [-245.4, 73.1, -301.7], [-247.8, -105.6, 198.4], [22.9, -22.6, 10.3], [307.8, -206.7, -192.8], [-57.5, 65.9, -43.1], [-22.1, 8.2, -27.2], [57.6, 7.6, 13.9], [-16.7, 52.8, 57.6], [-58.5, 32.1, 21.5], [60.5, -56.7, -9.0], [87.7, 34.9, 17.3], [85.7, -38.4, 58.1], [22.7, -27.4, -27.9], [4.9, 29.0, 41.4], [-68.1, 214.1, 168.8]]}

CP(C)/C=C/C=C/c1ccco1

Energy above the relaxed shape: 38.4 kJ/mol

{"atoms": ["C", "P", "C", "C", "C", "C", "C", "C", "C", "C", "C", "O", "H", "H", "H", "H", "H", "H", "H", "H", "H", "H", "H", "H", "H"],
 "positions": [[3.692, -0.262, 2.419], [2.908, 1.132, 1.504], [2.379, 2.142, 2.979], [1.311, 0.373, 1.084], [0.77, 0.423, -0.155], [-0.472, -0.134, -0.556], [-0.986, -0.055, -1.751], [-2.221, -0.645, -2.184], [-2.862, -0.61, -3.407], [-4.087, -1.353, -3.2], [-4.129, -1.676, -1.937], [-3.034, -1.268, -1.272], [3.929, -1.05, 1.676], [4.557, 0.064, 2.868], [3.036, -0.682, 3.124], [1.747, 2.966, 2.622], [1.797, 1.523, 3.68], [3.257, 2.504, 3.488], [0.726, -0.116, 1.847], [1.345, 0.943, -0.932], [-1.056, -0.634, 0.241], [-0.417, 0.442, -2.537], [-2.482, -0.172, -4.334], [-4.859, -1.521, -3.99], [-4.859, -2.195, -1.31]],
 "forces": [[-120.5, -68.7, -249.4], [-18.9, 19.2, 21.8], [-65.3, -53.5, -44.0], [-19.9, 9.9, -42.9], [154.7, 82.0, -7.9], [-52.1, -83.6, 302.5], [-35.3, 8.3, -242.6], [-84.9, 50.2, -65.1], [32.3, -51.1, 44.3], [-57.7, 113.9, -398.1], [-98.8, -122.2, 279.3], [97.9, 20.2, 20.0], [3.6, 39.7, 39.9], [196.2, 68.3, 100.0], [-83.9, -47.0, 101.8], [30.2, -13.4, 23.1], [14.4, 20.6, -19.4], [23.0, 28.4, 10.5], [-7.7, -20.8, 39.0], [-16.1, -17.2, 18.0], [33.2, 18.4, -49.4], [-18.2, -6.1, 7.4], [-21.0, -24.7, 53.2], [81.5, 5.0, 104.9], [33.7, 24.0, -47.2]]}